Computed geometry and vibrations (isolated molecules, Å, at the energy minimum)

**N[C@@H]1[C@H](CO[C@@H]2OCCCS2)CCC[C@@H]1S, C11H21NO2S2**

Harmonic vibrations (cm^-1): 23, 45, 54, 92, 111, 127, 153, 190, 210, 224, 241, 276, 290, 312, 322, 340, 349, 385, 386, 404, 408, 469, 510, 535, 558, 634, 640, 700, 735, 784, 806, 851, 865, 881, 892, 904, 923, 940, 942, 966, 984, 992, 1007, 1036, 1046, 1051, 1075, 1105, 1121, 1123, 1134, 1160, 1199, 1204, 1214, 1233, 1236, 1253, 1281, 1285, 1286, 1299, 1315, 1318, 1331, 1335, 1367, 1378, 1382, 1385, 1388, 1392, 1413, 1417, 1421, 1430, 1472, 1479, 1483, 1491, 1501, 1507, 1523, 1676, 2695, 2992, 3006, 3016, 3018, 3027, 3031, 3037, 3038, 3038, 3041, 3046, 3075, 3083, 3097, 3099, 3101, 3116, 3120, 3481, 3553
Zero-point energy: 842.8 kJ/mol
Entropy at 298.15 K (vibrations below 60 cm^-1 counted as 60): 540.2 J/(mol K)
Rotational constants (GHz): 0.902, 0.199, 0.177

37
C11H21NO2S2
H 1.5854 2.1229 -0.1439
C -0.1023 -2.4038 -0.0018
C -0.4136 -2.8974 2.2836
S 1.4783 -3.3165 -0.1936
H -1.7377 1.6665 1.2104
H 0.3685 -5.1582 0.8758
H -0.6869 0.4442 1.1447
H -1.8019 0.5797 -0.9385
C -1.5095 2.6762 -1.1940
H 1.6912 -0.6885 -1.3990
H -0.2654 3.9281 0.0174
N -0.8597 1.3799 0.7932
H 0.0451 0.7938 -2.4090
O -0.2502 -1.8880 1.2951
H -0.6539 -2.3697 3.2031
C 1.3345 2.0159 -1.2015
H 0.6637 3.2722 -2.8149
C 0.8388 3.3520 -1.7376
C 0.8285 -3.7527 2.4510
H -2.6187 3.7616 0.6101
C 0.8236 -0.3772 -0.8128
C 0.2710 0.9294 -1.3454
H -0.9206 -3.0981 -0.2150
C 1.1744 -4.4793 1.1627
O -0.1954 -1.3811 -0.9081
H -0.8380 4.6982 -1.4616
C -0.4557 3.7661 -1.0458
C -1.0451 1.3186 -0.6556
H 0.6399 -4.4809 3.2434
H 1.1351 -0.2614 0.2254
H -1.7319 2.5435 -2.2566
H 1.6643 -3.1235 2.7573
H 2.2432 1.7107 -1.7254
S -3.1126 3.1897 -0.4948
H -1.2697 -3.5285 2.0141
H 1.5982 4.1220 -1.5959
H 2.0849 -5.0663 1.2635

**c1ccc2cc(OC[C@@]34CNCCO[C@@H]3CNCN4)ncc2c1, C17H22N4O2**

Harmonic vibrations (cm^-1): 22, 31, 44, 83, 106, 123, 140, 164, 189, 192, 213, 251, 287, 297, 308, 332, 341, 381, 391, 423, 426, 465, 472, 474, 517, 523, 539, 547, 558, 592, 610, 635, 701, 722, 747, 759, 782, 785, 796, 798, 806, 819, 852, 868, 883, 887, 903, 913, 924, 944, 964, 974, 978, 988, 999, 1003, 1019, 1029, 1050, 1078, 1090, 1127, 1145, 1148, 1150, 1160, 1168, 1186, 1188, 1195, 1206, 1229, 1249, 1271, 1281, 1286, 1296, 1299, 1324, 1330, 1340, 1349, 1359, 1371, 1376, 1384, 1397, 1409, 1415, 1422, 1429, 1430, 1473, 1476, 1478, 1483, 1493, 1496, 1497, 1499, 1505, 1526, 1532, 1538, 1612, 1636, 1681, 2961, 2995, 3006, 3009, 3022, 3034, 3072, 3073, 3085, 3089, 3102, 3103, 3131, 3154, 3177, 3181, 3195, 3204, 3208, 3507, 3536, 3563
Zero-point energy: 1010.8 kJ/mol
Entropy at 298.15 K (vibrations below 60 cm^-1 counted as 60): 575.1 J/(mol K)
Rotational constants (GHz): 0.704, 0.125, 0.113

45
C17H22N4O2
C -0.4986 6.1093 -2.2152
H -2.8610 5.0567 0.0097
H 1.2551 0.1442 -0.1154
O 1.1493 -3.7175 0.9091
C 0.1627 -1.4507 0.5723
H -2.0981 7.0907 -1.1394
H 0.3579 -1.7854 2.6848
C -0.7298 -4.0430 2.4292
C -1.0719 1.4229 -0.5850
C -1.5957 6.1499 -1.3165
N 1.2094 -0.4324 0.7167
C -1.3726 3.7776 -0.9023
C -2.0242 5.0204 -0.6747
H 3.5513 -2.5917 0.2781
N -0.0206 1.3762 -1.4215
H 1.6103 -1.6919 -1.6651
H -2.1403 -2.5982 2.6033
C -0.4515 -1.6726 1.9555
H -0.0592 -3.2224 -0.6748
C -0.9190 -0.9625 -0.3858
C 2.5062 -0.9982 0.9994
C 0.1444 -4.6195 1.3370
H 0.9887 4.8817 -3.1326
H -1.7403 -1.6760 -0.3494
H -2.6026 2.5428 0.3932
H -0.4763 -4.9101 0.4830
N -1.3672 -2.8106 1.9913
O -1.4883 0.2869 0.0112
H -0.9929 -0.7612 2.2058
C 0.7157 -2.7621 -0.0501
C 1.9251 -2.4049 -0.8989
H 3.2072 -0.1851 1.1805
C -1.7672 2.5780 -0.2908
C -0.2750 3.7420 -1.7998
C 0.3531 2.4999 -2.0039
H 0.6648 -5.5025 1.7085
H -0.1147 -3.8873 3.3267
H 1.2033 2.4352 -2.6740
H 2.2963 -3.2910 -1.4111
N 3.0143 -1.8296 -0.1129
H -0.1814 7.0153 -2.7107
H -1.5025 -4.7747 2.6715
C 0.1499 4.9285 -2.4504
H 2.4222 -1.5890 1.9157
H -0.5361 -0.8879 -1.4022